Isomers, calculated (isolated molecules, 298.15 K, ±0.2 kcal/mol):

C11H11NO2:

| isomer | ΔH relative to the lowest isomer listed (kcal/mol) |
| --- | --- |
| O=C(O)/C=C(/c1ccncc1)C1CC1 | 0.0 |
| O=C(O)/C=C(\c1ccncc1)C1CC1 | 1.9 |

C3H7NOSi:

| isomer | ΔH relative to the lowest isomer listed (kcal/mol) |
| --- | --- |
| O=CC/N=C/[SiH3] | 0.0 |
| O=CC/N=C\[SiH3] | 2.0 |

C11H15NO2:

| isomer | ΔH relative to the lowest isomer listed (kcal/mol) |
| --- | --- |
| C=C[C@H](N/C=C\COC)c1ccco1 | 0.0 |
| C=C[C@H](N/C=C/COC)c1ccco1 | 0.9 |